**Calculated conformers of NC[C@@H](c1nnc(N[C@@H]2C[C@H]3CCC[C@@H]3CO2)o1)c1cncs1 (isolated molecules, atoms numbered as in the SMILES, hydrogens last, from a machine-learned potential, ±0.4 kJ/mol)**

conformer: shape | relative energy (kJ/mol)
1: H24-N1-C2-C3 165°; N1-C2-C3-C4 63°; C2-C3-C4-N5 11°; N6-C7-N8-C9 -142°; C7-N8-C9-C10 177°; N8 on C9 axial; C12 on C11 equatorial; C14 on C15 equatorial | 0.00
2: H24-N1-C2-C3 164°; N1-C2-C3-C4 63°; C2-C3-C4-N5 13°; N6-C7-N8-C9 17°; C7-N8-C9-C10 -73°; N8 on C9 axial; C12 on C11 equatorial; C14 on C15 equatorial | 3.07
3: H24-N1-C2-C3 75°; N1-C2-C3-C4 -65°; C2-C3-C4-N5 16°; N6-C7-N8-C9 124°; C7-N8-C9-C10 32°; N8 on C9 axial; C12 on C11 equatorial; C14 on C15 equatorial; hydrogen bond N1-H···N5 2.30 Å | 6.05
4: H24-N1-C2-C3 65°; N1-C2-C3-C4 52°; C2-C3-C4-N5 -125°; N6-C7-N8-C9 17°; C7-N8-C9-C10 -74°; N8 on C9 axial; C12 on C11 equatorial; C14 on C15 equatorial | 10.58
5: H24-N1-C2-C3 -62°; N1-C2-C3-C4 -69°; C2-C3-C4-N5 -112°; N6-C7-N8-C9 16°; C7-N8-C9-C10 -74°; N8 on C9 axial; C12 on C11 equatorial; C14 on C15 equatorial | 12.33